Calculated bonds broken and formed (gas phase, 298.15 K, bond dissociation enthalpies in kcal/mol, ±0.5 kcal/mol)

CCNC(=O)OCC(F)(F)F + hydrogen fluoride (F) → O=C(NCF)OCC(F)(F)F + methane (C): ΔH 6.1 kcal/mol
  broken: C-C in CCNC(=O)OCC(F)(F)F 84.8, F-H in hydrogen fluoride (F) 136.3
  formed: C-F in O=C(NCF)OCC(F)(F)F 110.3, C-H in methane (C) 104.7